Distorted molecules, computed positions (Å) and forces (eV/Å, ±0.009). Atoms in the order of the SMILES, hydrogens last

CC#C/C=N/OC(=O)C[C@@H]1CO1:

Energy above the relaxed shape: 1.658 eV

{"atoms": ["C", "C", "C", "C", "N", "O", "C", "O", "C", "C", "C", "O", "H", "H", "H", "H", "H", "H", "H", "H", "H"],
 "positions": [[2.846, 4.413, -0.464], [2.438, 3.018, -0.702], [2.088, 1.827, -0.964], [1.806, 0.571, -1.226], [0.809, -0.09, -0.447], [0.654, -1.408, -0.976], [-0.256, -2.053, -0.397], [-0.463, -3.238, -0.766], [-1.09, -1.347, 0.652], [-2.118, -2.264, 1.237], [-3.482, -2.322, 0.767], [-3.094, -1.625, 1.977], [3.721, 4.628, -1.003], [2.931, 4.624, 0.624], [2.011, 5.067, -0.822], [2.314, -0.05, -1.951], [-1.55, -0.496, 0.307], [-0.363, -1.06, 1.522], [-1.77, -3.217, 1.754], [-3.746, -1.685, 0.005], [-4.04, -3.303, 0.86]],
 "forces": [[-2.407, -0.19, 0.919], [-0.991, -3.767, -0.855], [2.293, 8.257, 1.867], [-4.341, -6.794, 1.948], [3.227, 2.454, -2.853], [3.705, 2.812, -1.831], [-4.198, -5.054, 0.845], [0.489, 2.974, 1.141], [2.399, -2.451, 2.606], [1.484, -2.144, 0.568], [-0.099, -2.193, 1.372], [-1.392, 0.331, 0.487], [1.164, 0.388, -0.473], [0.236, -0.253, -0.757], [0.738, -0.401, 0.148], [0.025, 0.135, -0.25], [-0.824, 2.085, -0.876], [-1.29, -0.215, -1.577], [-0.027, 1.322, -0.917], [-0.78, 1.223, -1.612], [0.587, 1.48, 0.101]]}

CC(C)(C)[C@@H]1N[C@H]1Oc1ccccc1:

Energy above the relaxed shape: 0.690 eV

{"atoms": ["C", "C", "C", "C", "C", "N", "C", "O", "C", "C", "C", "C", "C", "C", "H", "H", "H", "H", "H", "H", "H", "H", "H", "H", "H", "H", "H", "H", "H", "H", "H"],
 "positions": [[2.622, -1.749, -2.007], [2.295, -0.523, -1.157], [3.455, -0.211, -0.215], [2.034, 0.671, -2.07], [1.082, -0.86, -0.313], [-0.242, -0.889, -0.983], [0.032, 0.089, 0.066], [-0.532, -0.101, 1.324], [-1.82, 0.352, 1.473], [-2.314, 0.361, 2.774], [-3.609, 0.796, 3.013], [-4.414, 1.225, 1.96], [-3.911, 1.208, 0.668], [-2.569, 0.765, 0.288], [1.787, -1.985, -2.668], [3.506, -1.566, -2.619], [2.819, -2.619, -1.378], [3.68, -1.064, 0.427], [3.219, 0.641, 0.424], [4.353, 0.029, -0.784], [1.143, 0.509, -2.675], [1.906, 1.59, -1.498], [2.885, 0.814, -2.737], [1.252, -1.639, 0.423], [-0.803, -1.636, -0.589], [0.04, 1.122, -0.258], [-1.673, 0.03, 3.578], [-3.989, 0.802, 4.024], [-5.422, 1.566, 2.149], [-4.528, 1.533, -0.159], [-2.24, 0.739, -0.603]],
 "forces": [[-0.035, -0.008, 0.006], [-0.001, 0.007, -0.006], [0.007, -0.013, 0.008], [-0.018, -0.021, 0.012], [-0.036, 0.039, -0.026], [0.009, 0.008, -0.007], [0.03, -0.07, 0.088], [0.171, -0.061, 0.252], [-0.153, 0.359, -2.613], [-0.234, 0.12, -0.316], [0.04, -0.016, 0.015], [0.404, -0.126, -0.164], [1.733, -0.445, -1.661], [-4.051, 0.311, 10.622], [0.026, 0.006, 0.013], [0.013, 0.0, -0.01], [-0.001, 0.005, -0.005], [-0.001, 0.002, -0.002], [-0.001, 0.004, -0.002], [0.003, -0.001, -0.003], [0.01, 0.0, -0.003], [-0.001, 0.01, 0.008], [0.009, 0.003, -0.011], [0.003, -0.014, 0.006], [-0.011, -0.013, 0.01], [-0.009, 0.024, 0.003], [0.042, -0.005, -0.055], [-0.006, 0.002, 0.018], [0.01, 0.006, -0.062], [-0.207, 0.065, 0.089], [2.259, -0.178, -6.202]]}

C[Si](C)(C)/C=C\C=C/CCO:

Energy above the relaxed shape: 8.859 eV

{"atoms": ["C", "Si", "C", "C", "C", "C", "C", "C", "C", "C", "O", "H", "H", "H", "H", "H", "H", "H", "H", "H", "H", "H", "H", "H", "H", "H", "H", "H", "H"],
 "positions": [[2.326, -2.012, 2.632], [0.781, -1.291, 1.515], [-0.003, -2.673, 0.721], [-0.651, -0.747, 2.848], [1.26, 0.053, 0.455], [0.509, 0.892, -0.454], [-0.703, 0.659, -0.562], [-1.604, 1.613, -1.094], [-1.035, 2.56, -2.234], [-0.972, 2.114, -3.539], [-0.015, 1.137, -3.609], [3.058, -2.425, 1.74], [1.823, -2.855, 3.102], [2.588, -1.156, 3.225], [-0.188, -3.562, 1.094], [0.727, -3.088, -0.238], [-0.744, -2.453, 0.138], [-1.351, -0.333, 2.35], [0.066, 0.111, 3.596], [-0.751, -1.676, 3.32], [2.32, 0.418, 0.638], [0.979, 1.647, -0.921], [-1.364, 0.003, 0.128], [-2.663, 1.213, -1.41], [-0.05, 3.11, -1.648], [-1.714, 3.627, -2.049], [-0.597, 3.053, -4.354], [-1.851, 1.88, -4.01], [0.027, 0.489, -3.086]],
 "forces": [[-1.21, -0.285, -4.721], [-0.216, -0.669, 4.325], [6.402, -0.227, -3.747], [9.938, 0.485, 3.001], [1.464, 3.618, -2.308], [10.732, -3.725, 5.301], [-14.569, 0.024, 0.372], [-0.086, -2.095, -4.482], [-1.339, 7.136, 9.462], [3.404, 2.272, -4.338], [1.54, 6.526, -8.271], [-1.306, 1.234, 2.733], [0.476, 0.135, 0.456], [0.849, -0.221, 0.449], [-0.897, -3.998, 2.857], [-1.229, 1.235, 2.4], [-4.856, 1.762, -3.04], [-5.242, 2.827, -2.767], [-2.668, -2.573, -2.04], [-0.825, -0.916, 1.075], [-1.12, -0.512, -0.404], [1.56, 2.365, -1.523], [1.921, 0.229, -1.179], [1.695, 1.01, 1.38], [-2.01, -1.83, -2.462], [1.281, -2.861, -1.118], [-0.67, -2.466, 2.467], [-2.523, -1.076, -0.637], [-0.498, -7.405, 6.757]]}